Geometry, computed (isolated molecules, Å, at the energy minimum)

30
C16H12ClN
C -0.2417 -2.2736 0.4559
H 1.8123 2.9062 2.1056
C -0.6727 -3.0598 -0.6061
H 1.1337 1.3499 -4.2668
C -1.4237 -0.4676 -3.2255
C -1.0191 -1.0823 -1.9499
C 1.4350 2.4163 4.6999
H -1.2204 0.9141 -4.7770
C 1.0209 1.5887 3.6047
H -0.6920 -4.1355 -0.5038
C 0.4844 1.1520 -3.4198
C -1.0688 -2.4708 -1.7992
C 0.3481 0.3909 3.8512
H -2.3031 -0.8892 -3.6986
H -1.4035 -3.0858 -2.6239
C -0.7972 0.5353 -3.8557
C 0.8878 1.1748 1.2376
H 1.0068 0.5405 -2.6916
C -0.2156 -0.8820 0.3394
H -0.6409 0.7762 -0.9561
N 1.7700 3.0831 5.5857
Cl 0.2179 2.7569 -2.6406
C 0.2141 -0.0294 1.4685
C -0.6100 -0.3015 -0.8679
C 1.2887 1.9801 2.2920
H 1.1119 1.4820 0.2253
H 0.0876 -2.7442 1.3719
H 0.1334 0.0975 4.8684
H -0.5941 -1.3178 2.9872
C -0.0501 -0.4052 2.7892
SMILES: N#Cc1ccc(-c2cccc(/C=C\CCl)c2)cc1

14
C5H4N4O
N -0.4730 -1.5303 -0.1866
C 0.7655 0.8657 -0.6740
C -0.6964 -0.5318 0.6479
C 0.3429 -1.3531 -1.2545
H -1.7858 -1.6548 1.9079
N 1.2248 2.1770 -0.6141
H 0.4626 -2.2257 -1.8807
N -1.5688 -0.6983 1.6878
O -0.1233 1.8389 1.1098
C -0.0629 0.7027 0.4079
H -1.4789 -0.0734 2.4687
N 0.7494 2.7594 0.3762
C 1.0007 -0.1837 -1.5681
H 1.6433 -0.0925 -2.4282
SMILES: Nc1nccc2nnoc12

21
C7H11NOSi
H -4.1482 1.0256 0.7506
H -2.1273 2.3037 0.4326
C -1.6007 1.3584 0.4685
C 0.5012 0.1293 0.5277
H 0.2638 -2.0126 0.5826
H -4.1650 -0.6391 0.7936
C -2.3269 0.1665 0.4931
Si 2.3520 0.0925 0.5484
C -0.2463 -1.0573 0.5500
H -2.1843 -1.9771 0.5419
H 3.0548 0.3374 -2.3436
H 2.8892 -0.5008 1.7839
H 1.5440 -0.5767 -2.1598
C 2.6247 -0.6082 -2.0073
H 3.0414 -1.4147 -2.6049
H 0.3244 2.2726 0.4606
N -3.7170 0.1797 0.4183
C -1.6314 -1.0462 0.5296
H 2.8193 1.4915 0.4011
O 2.9448 -0.8566 -0.6496
C -0.2126 1.3320 0.4827
SMILES: CO[SiH2]c1ccc(N)cc1

41
C13H25NOS
H 1.4101 1.3802 3.3515
C 3.2634 1.8804 0.4393
H 0.5552 -3.5050 -1.8501
C -0.7320 -1.8791 -1.5361
H 2.6022 -0.4424 1.3733
H 1.1163 -2.0145 -2.5979
H -0.2404 0.9194 0.1689
C 1.3621 0.3446 -1.0208
C -2.3378 -0.1999 -0.7257
H 0.7299 1.6828 1.7781
C -3.1912 -1.2227 0.0288
H 1.3424 -2.2574 -0.8677
H -2.3023 0.8360 -2.6215
C 1.5919 1.2472 2.2846
H 3.6685 1.7923 2.5288
H 2.2170 -0.3219 -0.9220
H 3.7438 0.9158 0.2766
H -1.8507 1.9162 -0.4296
H -2.7890 -1.3787 1.0309
H -4.2082 -0.8419 0.1279
H -3.2220 -2.1719 -0.4943
C 1.6951 -0.2493 1.9485
O -1.6474 -2.4931 -2.0694
H 1.8046 -0.8313 2.8641
S 1.9684 2.0479 -0.8184
C 0.4962 -0.7917 1.1760
C 2.8207 2.0591 1.8905
N -0.9262 -0.7064 -0.8546
H 1.0377 0.3072 -2.0595
H -2.9517 -0.8107 -2.7219
H -3.9211 0.4863 -2.0092
C 0.1650 -0.0377 -0.1227
H -3.4473 1.4082 0.1010
H -0.3973 -0.7405 1.8049
H -2.0502 1.0058 1.0851
H 4.0027 2.6398 0.1870
C -2.4006 1.1109 0.0581
C 0.6698 -2.4366 -1.6980
C -2.9122 0.0865 -2.1154
H 0.6505 -1.8499 0.9634
H 2.6142 3.1161 2.0672
SMILES: CC(=O)N([C@H]1CCCCCSC1)C(C)(C)C

15
C6H7NO
C -0.5917 1.1271 1.0156
H -0.4947 1.1221 -1.6051
C -0.4965 0.8639 2.4925
C 1.0158 -1.9778 -1.5810
H 0.5472 0.7182 2.7731
O -1.0819 2.1426 0.5672
H -1.0255 -0.0579 2.7373
H -0.3463 -1.0774 -2.8761
C 0.4536 -0.7774 -2.1971
H 0.3727 -0.8266 0.5823
C -0.0678 0.2130 -1.1986
C -0.0444 0.0626 0.1252
N 1.4552 -2.9153 -1.0679
H -0.9189 1.6948 3.0475
H 1.2232 -0.3119 -2.8151
SMILES: CC(=O)/C=C/CC#N

42
C14H19F3N4O2
N -1.5900 1.9397 -0.4368
H 3.7977 -2.4787 2.1039
H -1.7035 -2.0961 2.2090
C -1.9167 0.7864 -2.3009
C 0.8166 1.5856 -0.2700
O -4.1892 2.6534 -0.0655
C -2.4891 0.0866 -3.4959
H -0.4207 0.3244 1.6757
H -0.8307 -3.3557 1.3177
C 0.1276 -0.4270 1.0990
C 2.9795 -1.7589 2.1425
H 1.4179 3.0893 -1.6960
F -3.3909 -0.8264 -3.1345
N -0.4846 1.4238 -0.9273
C 1.6863 -2.4312 1.6804
H 0.6163 2.3085 0.5213
N -0.6147 0.7228 -2.0409
C -3.9556 1.9046 -1.1532
F -3.0829 0.9425 -4.3264
H 3.0229 1.3851 0.9634
H 2.0953 0.7377 2.2961
C -2.5349 1.5478 -1.2999
C -0.8737 -1.3242 0.3309
H -5.1385 2.8311 -0.0673
H 1.6130 -3.4063 2.1715
C 1.7936 2.1524 -1.2885
H 3.7451 -0.8495 0.4908
O -4.8079 1.5588 -1.9279
C -0.8725 -2.2891 1.5330
H 1.9270 1.4477 -2.1068
F -1.5309 -0.5393 -4.1762
C 1.2681 0.2583 0.3562
C 0.4396 -1.6360 2.0282
H 1.6054 -0.3870 -0.4624
H 2.8649 -1.4728 3.1922
N 3.4229 -0.5813 1.4116
H -1.8264 -0.8852 0.0416
H 2.7592 2.3446 -0.8291
H 1.7315 -2.6298 0.6046
C 2.4682 0.5066 1.2941
H -0.4106 -1.7672 -0.5507
H 0.4655 -1.3958 3.0929
SMILES: C[C@H]([C@H]1CNCC[C@@H]2CC[C@@H]21)n1nc(C(=O)O)c(C(F)(F)F)n1